## Isomers, calculated (isolated molecules, 298.15 K)

### C6H4F3N3O4S (±0.7 kcal/mol)

isomer: enthalpy above the lowest of these (kcal/mol)
O=C(C(F)(F)F)C1(S(=O)(=O)c2nnon2)CC1: 54.9
O=C(COC(F)(F)F)Nc1ncc([N+](=O)[O-])s1: 0.0

### C2H3N5O2 (±0.19 kcal/mol)

O/N=C\n1nnnc1O: 1.8
O/N=C/n1nnnc1O: 0.0

### C7H12FNO2 (±0.2 kcal/mol)

CN(C)C(=O)/C=C/[C@H](O)CF: 0.8
CN(C)C(=O)/C=C\[C@H](O)CF: 0.0

### C8H12O5 (±0.2 kcal/mol)

COC(=O)[C@H](O)/C=C\C(=O)CCO: 3.2
COC(=O)[C@H](O)/C=C/C(=O)CCO: 0.0

### C4H9BN3O3P (±0.5 kcal/mol)

C[C@H](B(O)O)[P@@](C)c1nnon1: 44.7
C[P@](c1nnc[nH]1)[C@@H](O)B(O)O: 0.0

### C6H8O (±0.17 kcal/mol)

C=CC/C=C/C=O: 0.0
C=CC/C=C\C=O: 2.8

### C6H4ClF (±0.4 kcal/mol)

Fc1ccc(Cl)cc1: 0.2
Fc1ccccc1Cl: 2.0
Fc1cccc(Cl)c1: 0.0

### C7H13NO2 (±0.2 kcal/mol)

CC[C@H]1CC[C@H]([N+](=O)[O-])C1: 0.0
CC[C@H]1CC[C@@H]([N+](=O)[O-])C1: 0.0